Isomers, computed (gas phase, 298.15 K)

**C7H14N2O3S (±2 kJ/mol)**

isomer	relative enthalpy (kJ/mol)
CC(=O)CCNC(=O)[C@H](N)[S@@](C)=O	0.0
CC(=O)C[C@H](N)C(=O)NC[S@](C)=O	2.4
CS(=O)(=O)[C@H](N)C(=O)NCC1CC1	56.1
CS(=O)(=O)CNC(=O)[C@H](N)C1CC1	57.3

**C6H9NO4 (±0.9 kJ/mol)**

isomer	relative enthalpy (kJ/mol)
CCC(=O)O/N=C/CC(=O)O	0.0
CCC(=O)O/N=C\CC(=O)O	0.9

**C11H18N2 (±2 kJ/mol)**

isomer	relative enthalpy (kJ/mol)
CC(C)c1ccnc(C(C)(C)C)n1	0.0
CC[C@H](CN)Cc1ccc(N)cc1	28.2
CC(C)c1cccc(NCCN)c1	43.1
NCC[C@H](N)CCc1ccccc1	47.0
CN(C)c1cc(C(C)(C)C)ccn1	49.3
C=C[C@H](CC#N)C[C@@H](C=C)N(C)C	227.8